**Calculated conformers (isolated molecules, atoms numbered as in the SMILES, hydrogens last, ±0.1 kcal/mol)**

N#C[C@@](O)(CCCl)OC(F)(F)F

conformer: shape, relative energy (kcal/mol)
- 1: C2-C3-O4-H13 163°; C2-C3-C5-C6 168°; C3-C5-C6-Cl7 66°; C2-C3-O8-C9 78°; C3-O8-C9-F10 -43°, 0.00
- 2: C2-C3-O4-H13 -55°; C2-C3-C5-C6 -63°; C3-C5-C6-Cl7 179°; C2-C3-O8-C9 45°; C3-O8-C9-F10 38°, 0.59
- 3: C2-C3-O4-H13 -54°; C2-C3-C5-C6 180°; C3-C5-C6-Cl7 178°; C2-C3-O8-C9 46°; C3-O8-C9-F10 37°, 0.70
- 4: C2-C3-O4-H13 147°; C2-C3-C5-C6 -68°; C3-C5-C6-Cl7 -80°; C2-C3-O8-C9 77°; C3-O8-C9-F10 81°, 1.54
- 5: C2-C3-O4-H13 -47°; C2-C3-C5-C6 74°; C3-C5-C6-Cl7 -68°; C2-C3-O8-C9 44°; C3-O8-C9-F10 38°, 1.81

C#C[C@@]12C[C@H](OC)CO[C@@H]1N2

- 1: C4-C5-O6-C7 68°, 0.00
- 2: C4-C5-O6-C7 159°, 0.03
- 3: C4-C5-O6-C7 180°; hydrogen bond N11-H···O6 2.17 Å, 1.27
- 4: C4-C5-O6-C7 82°; hydrogen bond N11-H···O6 2.20 Å, 2.28
- 5: C4-C5-O6-C7 -75°, 2.32

OCC/C=C/c1cccc(Oc2ccccc2)c1

- 1: H19-O1-C2-C3 52°; O1-C2-C3-C4 -64°; C2-C3-C4-C5 106°; C4-C5-C6-C7 167°; C9-C10-O11-C12 52°, 0.00
- 2: H19-O1-C2-C3 -50°; O1-C2-C3-C4 63°; C2-C3-C4-C5 -107°; C4-C5-C6-C7 7°; C9-C10-O11-C12 -144°, 0.06
- 3: H19-O1-C2-C3 -51°; O1-C2-C3-C4 64°; C2-C3-C4-C5 -106°; C4-C5-C6-C7 15°; C9-C10-O11-C12 149°, 0.08
- 4: H19-O1-C2-C3 51°; O1-C2-C3-C4 -64°; C2-C3-C4-C5 108°; C4-C5-C6-C7 -10°; C9-C10-O11-C12 -139°, 0.10
- 5: H19-O1-C2-C3 178°; O1-C2-C3-C4 -63°; C2-C3-C4-C5 -124°; C4-C5-C6-C7 161°; C9-C10-O11-C12 139°, 1.24

OCC/C=C\c1cccc(Oc2ccccc2)c1

- 1: H19-O1-C2-C3 60°; O1-C2-C3-C4 -63°; C2-C3-C4-C5 111°; C4-C5-C6-C7 141°; C9-C10-O11-C12 137°, 0.00
- 2: H19-O1-C2-C3 -59°; O1-C2-C3-C4 -178°; C2-C3-C4-C5 142°; C4-C5-C6-C7 -145°; C9-C10-O11-C12 148°, 0.67
- 3: H19-O1-C2-C3 175°; O1-C2-C3-C4 -65°; C2-C3-C4-C5 -141°; C4-C5-C6-C7 145°; C9-C10-O11-C12 -147°, 0.71
- 4: H19-O1-C2-C3 -48°; O1-C2-C3-C4 65°; C2-C3-C4-C5 -114°; C4-C5-C6-C7 137°; C9-C10-O11-C12 153°, 0.89
- 5: H19-O1-C2-C3 48°; O1-C2-C3-C4 -66°; C2-C3-C4-C5 117°; C4-C5-C6-C7 44°; C9-C10-O11-C12 154°, 0.96

C=C[C@@H](O/C=C/c1ccccc1)N(C)C

- 1: C1-C2-C3-O4 0°; C2-C3-O4-C5 -85°; C3-O4-C5-C6 12°; C5-C6-C7-C8 165°; C2-C3-N13-C14 -63°, 0.00
- 2: C1-C2-C3-O4 136°; C2-C3-O4-C5 -173°; C3-O4-C5-C6 174°; C5-C6-C7-C8 -17°; C2-C3-N13-C14 74°, 1.21
- 3: C1-C2-C3-O4 142°; C2-C3-O4-C5 -81°; C3-O4-C5-C6 7°; C5-C6-C7-C8 -156°; C2-C3-N13-C14 -57°, 1.25
- 4: C1-C2-C3-O4 136°; C2-C3-O4-C5 -173°; C3-O4-C5-C6 -169°; C5-C6-C7-C8 17°; C2-C3-N13-C14 74°, 1.29
- 5: C1-C2-C3-O4 10°; C2-C3-O4-C5 -128°; C3-O4-C5-C6 -2°; C5-C6-C7-C8 -21°; C2-C3-N13-C14 -62°, 1.92

NNCOC(=O)n1nnc(C(F)F)n1

- 1: H15-N1-N2-C3 90°; N1-N2-C3-O4 -64°; N2-C3-O4-C5 -72°; C3-O4-C5-O6 1°; O4-C5-N7-N8 0°, 0.00
- 2: H15-N1-N2-C3 -86°; N1-N2-C3-O4 65°; N2-C3-O4-C5 -175°; C3-O4-C5-O6 -2°; O4-C5-N7-N8 -2°, 0.30
- 3: H15-N1-N2-C3 86°; N1-N2-C3-O4 57°; N2-C3-O4-C5 76°; C3-O4-C5-O6 3°; O4-C5-N7-N8 -173°, 0.43
- 4: H15-N1-N2-C3 -83°; N1-N2-C3-O4 -59°; N2-C3-O4-C5 176°; C3-O4-C5-O6 2°; O4-C5-N7-N8 3°, 0.95
- 5: H15-N1-N2-C3 -83°; N1-N2-C3-O4 -59°; N2-C3-O4-C5 178°; C3-O4-C5-O6 2°; O4-C5-N7-N8 -177°, 1.25